**Heats of reaction, computed (gas phase, 298.15 K, ±0.7 kcal/mol)**

reaction: type; ΔH (kcal/mol)
NC(=O)c1cccc(CCO)c1 + C (methane) -> Cc1cccc(CCO)c1 + NC=O (formamide): exchange of groups with methane; 8.1
NC(=O)c1cccc(CCO)c1 + ClCl (chlorine) -> NC(=O)c1cccc(CCO)c1Cl + Cl (hydrogen chloride): chlorination of the aromatic ring; -26.4
NC(=O)c1cccc(CCO)c1 + O (water) -> N (ammonia) + O=C(O)c1cccc(CCO)c1: hydrolysis of the C(=O)-N bond; -0.1
NC(=O)c1cccc(CCO)c1 + ClCl (chlorine) -> NC(=O)c1cccc(C(Cl)CO)c1 + Cl (hydrogen chloride): chlorination of a saturated carbon; -29.9
CC#CC1CS1 + ClCl (chlorine) -> ClCC#CC1CS1 + Cl (hydrogen chloride): chlorination of a saturated carbon; -23.9
CC#CC1CS1 + C (methane) -> C#CC (propyne) + CC1CS1: exchange of groups with methane; 3.6
CC#CC1CS1 + ClCl (chlorine) -> CC#CC1SC1Cl + Cl (hydrogen chloride): chlorination of a saturated carbon; -27.2
CC#CC1CS1 + OO (hydrogen peroxide) -> CC#CC1CS1=O + O (water): oxidation of the sulfur atom with hydrogen peroxide; -50.7
NC(N)C(=O)NCC(F)(F)F + ClCl (chlorine) -> NC(N)(Cl)C(=O)NCC(F)(F)F + Cl (hydrogen chloride): chlorination of a saturated carbon; -32.8
NC(N)C(=O)NCC(F)(F)F + ClCl (chlorine) -> NC(N)C(=O)NC(Cl)C(F)(F)F + Cl (hydrogen chloride): chlorination of a saturated carbon; -26.0
NC(N)C(=O)NCC(F)(F)F + C (methane) -> CC(N)N + O=CNCC(F)(F)F: exchange of groups with methane; 11.2
NC(N)C(=O)NCC(F)(F)F + O (water) -> NC(N)C(=O)O + NCC(F)(F)F: hydrolysis of the C(=O)-N bond; 6.6
C=COCC=Cc1ccccc1 + O (water) -> C=COCCC(O)c1ccccc1: addition of water to the C=C bond; -9.8
C=COCC=Cc1ccccc1 + C=CC=C (1,3-butadiene) -> C1=CCC(OCC=Cc2ccccc2)CC1: Diels-Alder reaction with 1,3-butadiene; -37.5
C=COCC=Cc1ccccc1 + Br (hydrogen bromide) -> CC(Br)OCC=Cc1ccccc1: addition of hydrogen bromide to the C=C bond; -20.2
C=COCC=Cc1ccccc1 + [H][H] (hydrogen) -> C=COCCCc1ccccc1: hydrogenation of the C=C bond; -27.7
CC(C)(C)c1ccnc(F)n1 + ClCl (chlorine) -> CC(C)(C)c1nc(F)ncc1Cl + Cl (hydrogen chloride): chlorination of the aromatic ring; -24.3
CC(C)(C)c1ccnc(F)n1 + O[N+](=O)[O-] (nitric acid) -> CC(C)(C)c1cc([N+](=O)[O-])nc(F)n1 + O (water): nitration of the aromatic ring with nitric acid; -26.5
CC(C)(C)c1ccnc(F)n1 + O[N+](=O)[O-] (nitric acid) -> CC(C)(C)c1nc(F)ncc1[N+](=O)[O-] + O (water): nitration of the aromatic ring with nitric acid; -20.3
CC(C)(C)c1ccnc(F)n1 + ClCl (chlorine) -> CC(C)(C)c1cc(Cl)nc(F)n1 + Cl (hydrogen chloride): chlorination of the aromatic ring; -31.1
CC(=O)Cc1cc(=O)[nH]c(=O)[nH]1 + ClCl (chlorine) -> O=C(CCl)Cc1cc(=O)[nH]c(=O)[nH]1 + Cl (hydrogen chloride): chlorination of a saturated carbon; -23.7
CC(=O)Cc1cc(=O)[nH]c(=O)[nH]1 + NO (hydroxylamine) -> CC(Cc1cc(=O)[nH]c(=O)[nH]1)=NO + O (water): oxime formation; -13.0
CC(=O)Cc1cc(=O)[nH]c(=O)[nH]1 + C#N (hydrogen cyanide) -> CC(O)(C#N)Cc1cc(=O)[nH]c(=O)[nH]1: addition of hydrogen cyanide to the carbonyl group; -10.5
CC(=O)Cc1cc(=O)[nH]c(=O)[nH]1 + O[N+](=O)[O-] (nitric acid) -> CC(=O)Cc1[nH]c(=O)[nH]c(=O)c1[N+](=O)[O-] + O (water): nitration of the aromatic ring with nitric acid; -21.4